Reaction enthalpies from bond strengths (computed, isolated molecules, 298.15 K, bond dissociation enthalpies in kcal/mol, from a machine-learned potential, ±0.6 kcal/mol):

CS(=O)(=O)C(N)C(=O)OCCl + hydrogen fluoride, F -> FCCl + CS(=O)(=O)C(N)C(=O)O: ΔH 2.8 kcal/mol
  broken: C-O in CS(=O)(=O)C(N)C(=O)OCCl 88.2, F-H in hydrogen fluoride, F 136.3
  formed: C-F in FCCl 109.7, O-H in CS(=O)(=O)C(N)C(=O)O 112.0

CS(=O)(=O)COC(=O)C(N)C(=O)O + hydrogen sulfide, S -> CS(=O)(=O)COC(=O)C(N)S + formic acid, O=CO: ΔH 9.9 kcal/mol
  broken: C-C in CS(=O)(=O)COC(=O)C(N)C(=O)O 70.8, S-H in hydrogen sulfide, S 90.9
  formed: C-S in CS(=O)(=O)COC(=O)C(N)S 53.4, C-H in formic acid, O=CO 98.4